**Acidities of CC(=O)OC(CS(C)(=O)=O)c1ccccc1 (calculated, gas phase, 298.15 K, ±3 kJ/mol)**

ion formed: atom | deprotonation enthalpy (kJ/mol)
[CH2-]C(=O)OC(CS(C)(=O)=O)c1ccccc1: C | 1487.5
CC(=O)OC([CH-]S(C)(=O)=O)c1ccccc1: C | 1487.8
[CH2-]S(=O)(=O)CC(OC(C)=O)c1ccccc1: C | 1516.1